Bond lengths and angles of OCN[C@@]1(Cl)Cc2nnn(C(F)F)c2O1 (calculated, isolated molecules, atoms numbered as in the SMILES, hydrogens last)

bond	length (Å)
O1-C2	1.407
C2-N3	1.449
N3-C4	1.393
C4-Cl5	1.788
C4-C6	1.558
C6-C7	1.490
C7:N8	1.356
N8:N9	1.298
N9:N10	1.388
N10-C11	1.419
C11-F12	1.345
C11-F13	1.344
N10:C14	1.341
C14-O15	1.336
O15-C4	1.512
C14:C7	1.351
O1-H16	0.961
C2-H17	1.089
C2-H18	1.085
N3-H19	1.011
C6-H20	1.085
C6-H21	1.091
C11-H22	1.085

angle	value (degrees)
O1-C2-N3	114.2
C2-N3-C4	118.7
N3-C4-Cl5	110.9
N3-C4-C6	113.8
N3-C4-O15	111.7
Cl5-C4-C6	109.6
Cl5-C4-O15	103.2
C6-C4-O15	107.1
C4-C6-C7	100.2
C6-C7-N8	142.3
C6-C7-C14	108.6
N8-C7-C14	109.1
C7-N8-N9	108.4
N8-N9-N10	108.0